A distorted molecule: computed positions (pm), displacements from the relaxed shape (pm), forces (nN, ±0.014) and work on the way back, half of force times distance (zJ); atoms in the order of the SMILES, hydrogens last

# COC(=O)/C=C\[C@H]1C[C@H]1OC

23
positions, displacements, forces, work
C -159.4 130.0 393.6 -6.7 -7.2 7.4 5.719 -0.805 -5.398 36
O -87.6 168.6 264.1 -0.2 -10.7 -2.2 -0.235 6.120 6.028 39
C -95.6 101.9 161.5 -12.1 16.1 -7.7 -4.853 -17.852 2.598 124
O -144.9 -35.6 181.6 -13.5 -11.3 -1.4 3.047 10.560 -2.936 78
C -27.7 149.3 52.8 -14.0 10.6 1.9 4.297 -1.159 -8.807 45
C 0.0 74.2 -64.5 -2.6 1.7 0.2 -1.614 2.072 1.037 -4
C -53.7 -63.3 -101.4 -9.7 -1.4 -2.9 3.741 5.853 -0.472 22
C -92.7 -68.6 -244.2 -2.3 16.5 -2.0 -7.030 -13.277 2.184 104
C 26.5 -134.8 -207.3 -11.1 8.4 -9.5 6.439 6.089 1.077 15
O 152.8 -75.3 -245.7 0.0 13.0 6.4 -2.507 0.046 -1.126 3
C 261.4 -95.5 -161.7 -2.5 11.3 4.5 1.721 -5.341 -0.522 34
H -146.3 222.4 434.5 5.2 -0.9 -17.4 0.464 3.264 3.508 31
H -255.0 123.1 357.0 -0.3 16.8 -8.1 -3.797 -2.395 0.139 20
H -91.0 51.3 425.6 8.1 -2.7 -5.5 -2.100 -0.417 1.004 11
H 29.5 242.2 62.5 3.9 3.4 1.3 -1.029 -0.243 0.050 2
H 52.9 129.8 -148.0 -3.7 6.1 -4.4 -0.638 -1.363 2.046 7
H -85.6 -112.9 -18.2 9.4 3.6 2.6 -2.754 -2.342 2.516 14
H -174.8 -155.4 -275.8 0.5 -5.7 -18.4 2.798 4.288 1.471 25
H -90.5 4.8 -305.3 -7.4 5.1 3.4 0.176 8.292 -5.772 -11
H 42.7 -232.0 -195.4 -0.3 18.0 -16.8 -0.264 -6.569 0.432 63
H 245.3 -67.5 -60.5 -2.1 -9.8 9.5 -0.365 1.537 1.380 1
H 344.1 -44.3 -212.4 -5.9 18.5 3.2 -0.143 -0.350 0.964 1
H 291.3 -213.8 -145.2 8.9 -0.7 3.7 -1.075 3.991 -1.403 9

Sum of the work: 669 zJ. Energy above the relaxed shape: 747 zJ